Geometry, computed (isolated molecules, Å, at the energy minimum)

24
C10H11NO2
C 1.4883 -1.0462 1.1532
C 2.0598 -0.4371 -1.1516
H 0.9234 0.4503 -2.7711
H -3.7772 2.0203 0.9523
H -3.2511 -0.3979 1.2386
H 2.5160 -1.3586 1.2807
H -2.1096 2.3360 0.4637
C 1.0751 -0.5332 -0.0779
H -2.8891 0.1160 -0.3983
C 0.5866 -1.1587 2.2043
H -0.6002 0.2547 -1.1832
O 4.0204 -0.3292 -3.0389
H 0.9120 -1.5604 3.1533
H 3.0615 -0.7906 -0.9412
H -1.4342 -0.8526 2.8513
H -2.4588 1.8208 2.1101
C -0.2592 -0.1383 -0.2334
C -2.7460 1.6899 1.0673
O 2.6189 0.5511 -4.4444
C -0.7318 -0.7601 2.0328
C -1.1705 -0.2456 0.8091
N 2.9136 0.0880 -3.3477
C 1.8395 0.0510 -2.3725
C -2.5872 0.2305 0.6435

Structure: CCc1cccc(/C=C/[N+](=O)[O-])c1

31
C13H17N
H -4.3710 1.5306 1.3931
H -4.6836 -0.0966 -0.4935
C -0.7347 0.1692 0.2988
H 5.4270 -0.5710 0.0414
H 4.6846 -2.7624 0.4204
H 4.4250 -0.0708 -1.3374
C -4.2718 0.4775 1.6103
H 0.5998 2.4147 -1.8490
H 2.9555 -3.1240 0.4093
C 2.1183 -0.7318 0.0501
C 4.4487 -0.1922 -0.2463
C 1.6680 0.4592 -0.3888
C -4.4590 -0.4933 0.4855
H -0.4493 -0.6192 0.9842
H 4.3061 0.7841 0.2125
C -0.1454 1.8844 -1.2704
C -1.4835 2.2471 -1.3610
C 3.7303 -2.5023 -0.0341
H 1.4135 -1.5041 0.3353
C 0.2523 0.8282 -0.4455
C -2.0799 0.5153 0.2103
H -1.7745 3.0651 -2.0057
H -3.4876 1.8636 -0.7159
C -3.0749 -0.2275 1.0230
H 2.3680 1.2035 -0.7453
H 3.7820 -2.7253 -1.1068
H -2.6497 -1.0137 1.6314
N 3.4360 -1.1068 0.2240
H -4.9076 -1.4495 0.7061
C -2.4501 1.5669 -0.6333
H -4.5926 0.1812 2.5972

Structure: CN(C)/C=C/c1cccc(C2CC2)c1

31
C13H17N
H 2.0426 1.9624 1.8162
C -0.2627 -0.4933 2.2370
H 0.6919 0.8810 3.5786
H -0.2616 1.9136 -1.3660
H -0.8726 2.1526 -3.0126
C 0.5797 -0.2235 -2.6461
H 2.1206 0.6438 -4.5449
N 0.9612 1.1039 -2.8702
H -0.8723 -0.7294 4.2983
H -2.8340 -1.5012 2.0517
H -0.9837 -3.1603 2.4088
H 0.5135 1.2932 -4.9401
H 0.5147 3.0921 -2.4246
C -0.3532 -0.9028 0.9067
C 0.3855 -0.2891 -0.1092
H 1.7833 2.3590 -4.3124
C -1.3506 -2.6179 3.2676
H -0.0606 -1.8389 -1.5498
C -1.0512 -1.1404 3.3145
H 1.8564 1.2196 -0.5332
C 1.2565 0.7535 0.2356
C -2.4545 -1.6290 3.0548
C 1.3596 1.3591 -4.2421
H -1.3262 -3.1636 4.1982
C 0.0308 2.1167 -2.3906
H 0.5357 -0.8410 -3.5389
C 0.6051 0.5520 2.5512
C 0.2790 -0.8137 -1.4732
H -1.0116 -1.7210 0.6379
C 1.3620 1.1631 1.5564
H -3.1831 -1.5009 3.8405

Structure: CN(C)/C=C\c1cccc(C2CC2)c1

26
C11H13NO
H -0.4188 -1.2689 3.5350
C 0.2173 0.3651 -0.9748
C 0.7701 0.2248 -2.2585
C 0.9077 4.0311 -0.3994
C -0.5381 -0.8928 1.0165
C -0.3724 -0.8006 -0.3185
H 0.2460 -2.8191 2.9934
H -0.6581 -1.6230 -0.9602
C 1.4208 2.5386 -2.3051
H 0.7370 -0.7462 -2.7358
H 1.7853 1.1488 -3.9021
H 1.8795 3.3825 -2.8041
C 1.3646 1.2918 -2.9170
H 1.4001 4.8177 -0.9994
H -0.1758 -0.0993 1.6596
H -0.7383 -3.6125 0.5222
H -2.1460 -3.7267 1.5979
N -1.1666 -1.9061 1.7008
C -1.5879 -3.0605 0.9444
H -1.4180 -2.7248 3.6004
H -0.1924 1.8149 0.5799
C 0.8653 2.6999 -1.0380
H -2.2372 -2.7496 0.1282
C -0.6578 -2.1995 3.0255
C 0.2606 1.6293 -0.3843
O 0.4531 4.2852 0.6934

Structure: CN(C)/C=C/c1cccc(C=O)c1

30
C12H15NO2
H -3.0825 3.0474 0.6417
O -1.4048 -3.3990 1.2626
H 1.5278 -4.2502 0.2728
C 0.3883 1.5005 -0.2723
C 0.7083 -0.9591 0.1366
H 0.2231 -0.8773 1.1008
C 0.8830 0.1791 -0.6580
H -2.5842 3.8285 2.1540
C -0.5717 1.7002 0.6527
C 1.5634 0.0300 -1.8732
H -1.7407 -4.7904 -0.4989
H 1.1385 -3.1822 1.6389
H -2.6762 2.0670 2.0612
N -1.0199 2.9135 1.1274
C 1.1600 -2.2082 -0.2767
C -0.5309 4.1022 0.4710
H 0.8215 2.3431 -0.7945
H -0.8555 4.1613 -0.5760
C -0.5392 -3.8021 0.5304
H 1.7212 0.8999 -2.4976
C 1.8181 -2.3367 -1.4972
H 2.1729 -3.3062 -1.8199
C -2.4168 2.9678 1.5094
H 2.5456 -1.3042 -3.2302
C 2.0250 -1.2111 -2.2872
O -0.7863 -4.6436 -0.4941
H 0.5572 4.1170 0.4955
C 0.9140 -3.4146 0.6007
H -1.0577 0.8512 1.1188
H -0.9013 4.9763 1.0014

Structure: CN(C)/C=C/c1cccc(CC(=O)O)c1

30
C12H15NO2
H -0.7454 -2.2214 1.9991
N -1.8102 -0.4620 1.8487
H -0.1772 -0.2818 -4.2500
H 3.4475 1.0344 -1.5760
H 2.6886 1.8662 -0.2006
H -0.9393 -1.6049 0.3505
H -3.0891 1.2991 -0.7241
C -0.7494 -1.3215 1.3824
H 0.2429 -0.8636 1.4407
C -1.1931 0.1815 -2.4220
H 3.8928 -1.8508 0.1593
C 1.2007 0.2667 -2.6996
H 0.3122 1.1898 0.4323
C 3.0741 -0.1745 0.1409
O 3.7449 -1.1555 -0.4946
C 0.2030 0.8391 -0.5861
C 2.7032 0.9508 -0.7880
H -2.1763 -0.0116 -2.8301
C 1.3375 0.6836 -1.3793
C -2.2739 0.7643 -0.2537
H -2.8115 0.2281 3.5344
H -1.7928 -1.1953 3.7964
C -1.8647 -0.2414 3.2739
O 2.7828 -0.2384 1.3077
C -0.0684 0.0284 -3.2200
H -3.3943 0.7802 1.5009
C -1.0761 0.5689 -1.0808
C -2.4943 0.3989 1.0297
H 2.0787 0.1395 -3.3189
H -1.0525 0.4032 3.6270

Structure: CN(C)/C=C\c1cccc(CC(=O)O)c1